Electron affinities of radicals (computed, isolated molecules, 298.15 K, machine-learned potential, ±1.9 kJ/mol):

| radical | anion | electron affinity (kJ/mol) |
| --- | --- | --- |
| CSCC(O)C([O])O | CSCC(O)C([O-])O | 284.5 |
| CSCC([O])C(O)O | CSCC([O-])C(O)O | 289.1 |